Computed conformers (gas phase, atoms numbered as in the SMILES, hydrogens last, ±0.4 kJ/mol):

**C1CC[C@@]23CCNC[C@H]2CCC[C@H]3C1**

conformer  shape                    ΔE (kJ/mol)
1          differs in other angles  0.0
2          differs in other angles  10.3
3          differs in other angles  13.6
4          differs in other angles  32.1

**C1CC[C@@]23CCO[C@@H]2CC[C@H]3C1**

conformer  shape                                                       ΔE (kJ/mol)
1          C5 on C4 equatorial; C8 on C4 axial; C10 on C11 equatorial  0.0
2          C5 on C4 equatorial; C8 on C4 axial; C10 on C11 equatorial  0.5
3          C5 on C4 axial; C8 on C4 equatorial; C10 on C11 axial       1.8
4          differs in other angles                                     6.1
5          differs in other angles                                     10.0